## Reaction enthalpies from bond strengths, calculated (gas phase, 298.15 K, bond dissociation enthalpies in kcal/mol, ±0.5 kcal/mol)

Cn1ncnc1C(N)=O + hydrogen, [H][H] → ammonia, N + Cn1ncnc1C=O
Broken: N-C in Cn1ncnc1C(N)=O 105.7, H-H in hydrogen, [H][H] 104.1
Formed: N-H in ammonia, N 107.2, C-H in Cn1ncnc1C=O 93.7
ΔH = 209.8 - 200.9 = 8.9 kcal/mol